## Geometry, calculated (gas phase, Å, at the energy minimum)

17
C5H6F4O2
H -0.496 -2.703 0.249
C -1.399 -1.462 -1.197
F -0.349 2.924 -0.207
F 1.532 -1.435 1.058
H 1.338 -1.458 -0.940
F -0.835 2.680 1.878
H 0.505 0.756 -1.163
C 0.015 2.326 0.933
C -0.570 -1.633 0.042
H -1.102 -1.191 0.886
O 0.004 0.991 0.835
C 0.862 0.452 -0.182
F 1.221 2.807 1.249
C 0.821 -1.050 -0.071
H -2.430 -1.848 -1.132
H 1.882 0.796 -0.021
O -0.999 -0.952 -2.216
SMILES: O=CC[C@H](F)COC(F)(F)F

20
C8H9FO2
H 0.674 0.022 1.436
C -1.076 1.115 0.799
H -0.452 1.507 -1.200
H -1.485 2.121 0.884
F -1.976 0.255 1.430
C 1.248 2.041 1.118
C 1.393 -1.867 -1.255
O 1.000 -0.572 -1.105
C 0.236 1.017 1.545
H 2.440 -2.021 -1.435
C 0.332 -2.701 -1.156
C -1.000 0.729 -0.671
H 0.057 1.158 2.614
H 2.242 1.947 1.587
C -0.809 -1.864 -0.927
H -2.017 0.708 -1.059
O 1.024 2.932 0.333
C -0.354 -0.587 -0.908
H 0.354 -3.772 -1.240
H -1.831 -2.168 -0.789
SMILES: O=CC[C@H](F)Cc1ccco1

25
C10H12O3
C -0.518 2.179 -0.189
C -0.791 0.767 0.282
C 0.919 2.591 0.074
H -0.711 2.229 -1.265
H -0.059 -5.261 0.302
C 0.842 -2.236 -0.938
O 0.073 -0.089 -0.441
C -0.046 -4.190 0.163
H -1.331 3.883 0.156
O 0.374 4.757 -0.794
H -1.560 -1.381 1.312
C 0.824 -3.609 -0.759
O -1.430 2.996 0.518
H 1.508 -1.769 -1.649
H -1.837 0.519 0.090
C -0.889 -1.993 0.729
H 1.140 2.531 1.146
H 1.492 -4.229 -1.339
C -0.895 -3.378 0.898
H 2.261 4.321 -0.282
C 1.212 3.993 -0.369
H -1.575 -3.815 1.616
C -0.017 -1.426 -0.194
H 1.617 1.914 -0.425
H -0.603 0.693 1.357
SMILES: O=CC[C@H](O)COc1ccccc1